Computed proton affinities of O=[N+]([O-])C1(C(F)F)CN1 (isolated molecules, 298.15 K, from a machine-learned potential, ±0.5 kcal/mol):

ion formed                     atom  proton affinity (kcal/mol)
O=[N+]([O-])C1(C(F)F)C[NH2+]1  N     195.4